# Computed tautomers (isolated molecules, 298.15 K, ±0.5 kcal/mol)

{"tautomer_a": "CC(C)=C1N=CC=C(Cl)N1", "tautomer_b": "CC(C)c1nccc(Cl)n1", "delta_h_a_to_b_kcal_per_mol": -24.4, "delta_g_a_to_b_kcal_per_mol": -23.2}
{"tautomer_a": "CC(C)=C1N=C(F)C=CN1", "tautomer_b": "CC(C)c1nccc(F)n1", "delta_h_a_to_b_kcal_per_mol": -20.6, "delta_g_a_to_b_kcal_per_mol": -19.4}
{"tautomer_a": "CC(C)=C1N=CC=C(F)N1", "tautomer_b": "CC(C)c1nccc(F)n1", "delta_h_a_to_b_kcal_per_mol": -26.8, "delta_g_a_to_b_kcal_per_mol": -25.4}